**Deprotonation enthalpies of CC(C)CSC(=O)CC1CC1, computed (isolated molecules, 298.15 K, machine-learned potential, ±0.5 kcal/mol)**

ion formed,atom,deprotonation enthalpy (kcal/mol)
CC(C)CSC(=O)[CH-]C1CC1,C,358.9